## Bonds broken and formed, computed (isolated molecules, 298.15 K, bond dissociation enthalpies in kJ/mol, ±3 kJ/mol)

O=C(O)CCC(=O)CO + hydrogen chloride (Cl) → O=C(O)CCl + CC(=O)CO
Broken: C-C in O=C(O)CCC(=O)CO 342, Cl-H in hydrogen chloride (Cl) 431
Formed: C-Cl in O=C(O)CCl 317, C-H in CC(=O)CO 403
ΔH = 773 - 720 = 53 kJ/mol

O=[N+]([O-])c1ccc(Cc2ccccc2)nc1 + hydrogen fluoride (F) → fluoromethylbenzene (FCc1ccccc1) + 3-nitropyridine (O=[N+]([O-])c1cccnc1)
Broken: C-C in O=[N+]([O-])c1ccc(Cc2ccccc2)nc1 372, F-H in hydrogen fluoride (F) 570
Formed: C-F in fluoromethylbenzene (FCc1ccccc1) 414, C-H in 3-nitropyridine (O=[N+]([O-])c1cccnc1) 453
ΔH = 942 - 867 = 75 kJ/mol

C=Cc1cncc(C(=O)Cc2ccccc2)c1 + chlorine (ClCl) → C=Cc1cncc(Cl)c1 + O=C(Cl)Cc1ccccc1
Broken: C-C in C=Cc1cncc(C(=O)Cc2ccccc2)c1 412, Cl-Cl in chlorine (ClCl) 242
Formed: C-Cl in C=Cc1cncc(Cl)c1 403, C-Cl in O=C(Cl)Cc1ccccc1 352
ΔH = 654 - 755 = -101 kJ/mol